Relaxed molecules: computed positions (Å); atoms in no particular order

| atom | x (Å) | y (Å) | z (Å) |
| --- | --- | --- | --- |
| C1 | -0.492 | 0.404 | 0.355 |
| H2 | 2.838 | 1.178 | 0.638 |
| H3 | -2.913 | -1.776 | 1.432 |
| C4 | -1.307 | -0.803 | 0.460 |
| H5 | -2.523 | -0.067 | 2.020 |
| C6 | 0.514 | 0.596 | -0.508 |
| H7 | 3.179 | 1.045 | -0.938 |
| H8 | 0.807 | -0.198 | -1.187 |
| H9 | -1.840 | -2.686 | -0.402 |
| Cl10 | 0.474 | -2.813 | -0.051 |
| C11 | -2.304 | -0.888 | 1.352 |
| H12 | 0.928 | 2.584 | 0.128 |
| H13 | 1.280 | 2.286 | -1.563 |
| N14 | 2.752 | 1.654 | -0.252 |
| H15 | -0.747 | 1.204 | 1.043 |
| C16 | -1.047 | -1.949 | -0.465 |
| C17 | 1.335 | 1.848 | -0.566 |
| H18 | -0.935 | -1.621 | -1.495 |

Bonds of each atom but hydrogen, with their lengths:
C1: C4 1.460, C6 1.339, H15 1.086
C4: C1 1.460, C11 1.340, C16 1.496
C6: C1 1.339, H8 1.085, C17 1.498
Cl10: C16 1.798
C11: H3 1.080, C4 1.340, H5 1.081
N14: H2 1.013, H7 1.012, C17 1.464
C16: C4 1.496, H9 1.084, Cl10 1.798, H18 1.087
C17: C6 1.498, H12 1.090, H13 1.090, N14 1.464

Double bonds: C1=C6, C4=C11

SMILES: C=C(/C=C/CN)CCl

Atoms in the order of the SMILES: C11, C4, C1, C6, C17, N14, C16, Cl10

| atom | x (Å) | y (Å) | z (Å) |
| --- | --- | --- | --- |
| H1 | -1.273 | 1.429 | -0.262 |
| C2 | 0.993 | -0.519 | -2.701 |
| H3 | -2.606 | 0.146 | 0.899 |
| H4 | 2.788 | 0.468 | 1.098 |
| H5 | -0.299 | 2.565 | -2.201 |
| C6 | 0.735 | 0.828 | -2.921 |
| C7 | -0.640 | 0.873 | -0.937 |
| H8 | 1.444 | 1.910 | 2.306 |
| C9 | 1.058 | 0.937 | 2.035 |
| H10 | 1.621 | -1.073 | -3.387 |
| C11 | -0.380 | -0.480 | -0.698 |
| N12 | 2.014 | 0.040 | 1.576 |
| C13 | -0.086 | 1.518 | -2.037 |
| H14 | -0.878 | 1.419 | 2.631 |
| C15 | -2.149 | -0.780 | 1.216 |
| H16 | 0.643 | -2.214 | -1.436 |
| H17 | 1.163 | 1.334 | -3.776 |
| C18 | 0.441 | -1.162 | -1.599 |
| C19 | -0.914 | -1.214 | 0.473 |
| H20 | -0.778 | -2.286 | 0.401 |
| H21 | 1.631 | -0.724 | 1.041 |
| C22 | -0.240 | 0.654 | 2.209 |
| C23 | -0.825 | -0.673 | 1.906 |
| H24 | -2.842 | -1.546 | 1.528 |
| H25 | -0.619 | -1.450 | 2.636 |

Bonds of each atom but hydrogen, with their lengths:
C2: C6 1.389, H10 1.083, C18 1.390
C6: C2 1.389, C13 1.390, H17 1.082
C7: H1 1.080, C11 1.398, C13 1.390
C9: H8 1.081, N12 1.389, C22 1.340
C11: C7 1.398, C18 1.397, C19 1.482
N12: H4 1.005, C9 1.389, H21 1.008
C13: H5 1.081, C6 1.390, C7 1.390
C15: H3 1.080, C19 1.505, C23 1.497, H24 1.079
C18: C2 1.390, C11 1.397, H16 1.084
C19: C11 1.482, C15 1.505, H20 1.083, C23 1.534
C22: C9 1.340, H14 1.082, C23 1.482
C23: C15 1.497, C19 1.534, C22 1.482, H25 1.086

Double bond: C9=C22
Aromatic bonds: C2:C6, C2:C18, C6:C13, C7:C11, C7:C13, C11:C18

SMILES: N/C=C\[C@H]1C[C@H]1c1ccccc1

Atoms in the order of the SMILES: N12, C9, C22, C23, C15, C19, C11, C18, C2, C6, C13, C7

| atom | x (Å) | y (Å) | z (Å) |
| --- | --- | --- | --- |
| H1 | -1.855 | 0.827 | -2.251 |
| C2 | 0.470 | 0.345 | 1.169 |
| C3 | -0.329 | 0.489 | -0.026 |
| C4 | 1.396 | -1.646 | 0.577 |
| H5 | 1.754 | -3.442 | -0.764 |
| C6 | 1.587 | -2.602 | -0.139 |
| H7 | 0.405 | 1.133 | 1.913 |
| S8 | -2.146 | 1.924 | -1.541 |
| H9 | -1.158 | 2.331 | 0.575 |
| N10 | 1.264 | -0.633 | 1.449 |
| H11 | -0.270 | -0.292 | -0.773 |
| C12 | -1.117 | 1.565 | -0.190 |

Bonds of each atom but hydrogen, with their lengths:
C2: C3 1.445, H7 1.086, N10 1.290
C3: C2 1.445, H11 1.082, C12 1.344
C4: C6 1.210, N10 1.343
C6: C4 1.210, H5 1.060
S8: H1 1.339, C12 1.736
N10: C2 1.290, C4 1.343
C12: C3 1.344, S8 1.736, H9 1.083

Double bonds: C2=N10, C3=C12
Triple bond: C4#C6

SMILES: C#C/N=C\C=C\S

Atoms in the order of the SMILES: C6, C4, N10, C2, C3, C12, S8

| atom | x (Å) | y (Å) | z (Å) |
| --- | --- | --- | --- |
| F1 | 5.359 | -3.112 | -0.154 |
| C2 | 2.070 | -1.630 | -0.173 |
| C3 | -2.331 | 2.749 | -2.795 |
| C4 | 1.770 | -1.601 | 1.196 |
| C5 | 4.188 | -2.625 | 0.289 |
| C6 | -1.237 | 2.096 | -0.780 |
| H7 | 3.512 | -2.167 | -1.685 |
| C8 | -3.586 | 1.685 | -1.074 |
| H9 | 0.348 | -1.214 | 2.782 |
| H10 | -4.423 | 2.350 | -2.952 |
| H11 | 4.666 | -3.020 | 2.332 |
| C12 | 3.276 | -2.138 | -0.633 |
| H13 | -4.525 | 1.303 | -0.699 |
| C14 | 2.716 | -2.117 | 2.088 |
| H15 | -0.257 | 3.099 | -2.424 |
| C16 | -1.619 | 0.136 | 1.624 |
| C17 | 3.930 | -2.628 | 1.646 |
| C18 | -2.531 | 0.940 | 1.040 |
| H19 | -3.445 | 1.140 | 1.587 |
| C20 | -2.436 | 1.568 | -0.285 |
| F21 | -2.278 | 3.316 | -4.012 |
| H22 | 1.352 | -1.263 | -0.892 |
| H23 | 2.499 | -2.108 | 3.148 |
| C24 | -0.396 | -0.355 | 1.027 |
| C25 | -1.176 | 2.684 | -2.037 |
| C26 | 0.522 | -1.053 | 1.723 |
| H27 | -0.350 | 2.073 | -0.163 |
| H28 | -1.832 | -0.214 | 2.629 |
| C29 | -3.542 | 2.267 | -2.334 |
| H30 | -0.240 | -0.160 | -0.025 |

Bonds of each atom but hydrogen, with their lengths:
F1: C5 1.343
C2: C4 1.402, C12 1.387, H22 1.080
C3: F21 1.344, C25 1.383, C29 1.383
C4: C2 1.402, C14 1.399, C26 1.461
C5: F1 1.343, C12 1.385, C17 1.381
C6: C20 1.401, C25 1.389, H27 1.081
C8: H13 1.081, C20 1.400, C29 1.389
C12: C2 1.387, C5 1.385, H7 1.079
C14: C4 1.399, C17 1.389, H23 1.082
C16: C18 1.349, C24 1.447, H28 1.085
C17: C5 1.381, H11 1.080, C14 1.389
C18: C16 1.349, H19 1.084, C20 1.469
C20: C6 1.401, C8 1.400, C18 1.469
F21: C3 1.344
C24: C16 1.447, C26 1.347, H30 1.081
C25: C3 1.383, C6 1.389, H15 1.080
C26: C4 1.461, H9 1.085, C24 1.347
C29: C3 1.383, C8 1.389, H10 1.079

Double bonds: C16=C18, C24=C26
Aromatic bonds: C2:C4, C2:C12, C3:C25, C3:C29, C4:C14, C5:C12, C5:C17, C6:C20, C6:C25, C8:C20, C8:C29, C14:C17

SMILES: Fc1ccc(/C=C\C=C\c2ccc(F)cc2)cc1

Atoms in the order of the SMILES: F21, C3, C25, C6, C20, C18, C16, C24, C26, C4, C2, C12, C5, F1, C17, C14, C8, C29